Computed geometry and vibrations (gas phase, Å, at the energy minimum):

CCc1cccc(C(C)=O)c1C, C11H14O

Harmonic vibrations (cm^-1): 45, 63, 107, 148, 158, 167, 200, 229, 241, 319, 344, 395, 410, 448, 506, 512, 558, 602, 629, 660, 737, 793, 807, 818, 841, 930, 973, 988, 990, 1038, 1043, 1054, 1072, 1093, 1126, 1163, 1196, 1228, 1261, 1290, 1299, 1333, 1363, 1390, 1412, 1422, 1474, 1479, 1483, 1488, 1498, 1503, 1508, 1510, 1526, 1628, 1640, 1740, 3038, 3050, 3053, 3060, 3093, 3118, 3119, 3123, 3131, 3159, 3164, 3169, 3195, 3212
Zero-point energy: 6.048 eV
Entropy at 298.15 K (vibrations below 60 cm^-1 counted as 60): 452.7 J/(mol K)
Rotational constants (GHz): 1.608, 0.668, 0.507

26
CCc1cccc(C(C)=O)c1C
C 1.8395 0.4920 0.8112
H -2.1031 -1.2210 1.1179
C 0.0031 0.9098 2.4219
H 2.4978 1.0041 1.4974
H 0.1954 2.4393 3.8760
H -1.9041 0.1844 -2.5382
H -1.5204 -2.0890 -1.4843
H 1.7193 1.6362 3.4872
C -0.3928 -0.2789 0.2151
H -1.8995 -1.1083 -3.7413
C 0.1453 -0.8411 -0.9544
H -2.2383 0.5108 0.9975
C -1.8730 -0.3692 0.4784
H -2.4259 -0.4779 -0.4501
H 1.0514 2.8020 2.3505
H -0.4835 -0.0717 -3.5419
O -0.9780 0.4583 2.9797
H -0.1021 -2.2914 -2.4821
C 0.7915 2.0265 3.0685
C 0.4801 0.3727 1.1108
H 3.4168 0.0155 -0.5623
C -0.7139 -1.5449 -1.9741
C 2.3614 -0.0646 -0.3449
C -1.2879 -0.5798 -3.0110
C 1.5117 -0.7324 -1.2129
H 1.9096 -1.1814 -2.1145

C(=C/c1ccco1)/c1ccccc1, C12H10O

Harmonic vibrations (cm^-1): 19, 40, 85, 152, 186, 253, 284, 409, 442, 508, 524, 605, 607, 630, 667, 708, 734, 746, 757, 776, 830, 858, 862, 886, 901, 938, 961, 984, 991, 1006, 1017, 1039, 1049, 1097, 1115, 1169, 1172, 1186, 1198, 1222, 1245, 1282, 1318, 1354, 1406, 1449, 1479, 1526, 1534, 1614, 1624, 1650, 1684, 3155, 3177, 3181, 3182, 3191, 3198, 3208, 3261, 3277, 3292
Zero-point energy: 5.015 eV
Entropy at 298.15 K (vibrations below 60 cm^-1 counted as 60): 424.0 J/(mol K)
Rotational constants (GHz): 1.872, 0.471, 0.414

23
C(=C/c1ccco1)/c1ccccc1
H -3.2339 -2.4034 -2.9730
C 0.6434 1.4881 1.8493
C -1.0945 -1.4068 -0.6791
C -1.7353 -2.5096 -1.3186
H -0.3761 -1.4448 0.1188
C -0.5507 1.8053 -0.3111
C -1.4257 1.1522 -1.0938
H 1.4596 0.2143 -1.1758
H -0.1022 2.1151 2.3202
C 1.6789 0.9520 2.6063
H 1.7369 1.1648 3.6643
H -1.5994 -3.5554 -1.1089
C 2.6411 0.1500 2.0026
C 1.5212 0.4167 -0.1152
C 2.5620 -0.1116 0.6381
H -0.6596 2.8812 -0.2432
C -2.5603 -1.9766 -2.2536
H 3.3139 -0.7233 0.1598
H -2.1520 1.7381 -1.6427
H 3.4508 -0.2610 2.5884
O -2.4835 -0.6240 -2.2421
C -1.5780 -0.2760 -1.2739
C 0.5434 1.2148 0.4832

C[P@](CC#N)c1ncnc2c(O)nccc12, C10H9N4OP

Harmonic vibrations (cm^-1): 35, 56, 72, 132, 140, 160, 173, 183, 230, 237, 281, 304, 318, 353, 393, 461, 491, 517, 534, 544, 568, 619, 647, 648, 681, 725, 729, 794, 810, 823, 838, 848, 917, 924, 930, 961, 974, 984, 1089, 1132, 1171, 1207, 1232, 1246, 1263, 1318, 1333, 1340, 1366, 1425, 1435, 1453, 1470, 1478, 1498, 1502, 1576, 1622, 1662, 2290, 3043, 3073, 3133, 3133, 3147, 3191, 3204, 3210, 3690
Zero-point energy: 4.957 eV
Entropy at 298.15 K (vibrations below 60 cm^-1 counted as 60): 497.1 J/(mol K)
Rotational constants (GHz): 0.981, 0.334, 0.275

25
C[P@](CC#N)c1ncnc2c(O)nccc12
C 0.4211 2.0617 -0.0586
H -1.2019 -0.5332 2.3744
C 1.0125 -1.7719 -1.3984
C -1.7697 0.3031 1.9699
H -1.2144 1.2262 2.1190
H -0.5228 2.4579 0.2856
H -3.8953 -1.5448 0.4588
H 1.4586 3.9094 0.1500
N -0.2299 -1.4979 -0.9308
C 0.5551 0.7120 -0.4653
H 3.9535 -0.0960 -1.6828
C 1.5216 2.8713 -0.1448
C -2.1740 -2.5512 1.0736
N 2.7461 2.4768 -0.5909
O 4.0601 0.8356 -1.4364
C -2.8460 -1.6244 0.1754
C 1.7977 0.2956 -0.9539
H 1.1625 -2.7722 -1.7796
N -1.6379 -3.2348 1.8377
H -2.7158 0.3884 2.5037
C -0.4584 -0.2925 -0.4459
P -2.1413 0.0916 0.1823
H -2.7925 -1.9991 -0.8448
C 2.8736 1.2424 -0.9814
N 2.0375 -0.9542 -1.4170

C[C@H]1C[C@H](F)O[C@H](/C=N/O)N1, C6H11FN2O2

Harmonic vibrations (cm^-1): 59, 92, 137, 165, 184, 242, 267, 304, 337, 385, 406, 420, 452, 507, 539, 608, 665, 763, 801, 842, 887, 910, 936, 957, 974, 998, 1008, 1083, 1124, 1154, 1165, 1201, 1219, 1246, 1287, 1329, 1346, 1366, 1373, 1387, 1405, 1418, 1429, 1455, 1475, 1493, 1506, 1520, 1705, 3032, 3040, 3060, 3104, 3112, 3114, 3133, 3135, 3166, 3510, 3845
Zero-point energy: 4.946 eV
Entropy at 298.15 K (vibrations below 60 cm^-1 counted as 60): 422.3 J/(mol K)
Rotational constants (GHz): 1.656, 0.756, 0.633

22
C[C@H]1C[C@H](F)O[C@H](/C=N/O)N1
N 1.0264 0.0433 0.5571
C -0.5199 -1.7274 -0.1331
H 0.1997 1.2592 2.0034
C -1.6481 -0.8631 0.3888
C -0.4109 1.9439 0.1140
H 2.6989 -1.0476 -1.2187
H -0.6710 1.7636 -0.9229
H -2.4593 -1.4397 0.8264
H -0.8897 -2.3203 -0.9693
H 1.6350 -2.3643 -1.7420
H 2.2008 -2.2987 -0.0734
O -0.7056 4.0664 -0.3770
C -0.0749 0.8199 1.0492
H 1.4215 -0.4952 1.3192
O -1.2571 0.0422 1.3509
F -2.1949 -0.1844 -0.7042
C 1.8742 -1.6912 -0.9201
H 0.3773 -0.2427 -1.3881
C 0.6669 -0.8622 -0.5371
N -0.3855 3.1182 0.6003
H -0.2157 -2.4105 0.6639
H -0.6682 4.8907 0.1125

C[C@H]1C[C@H](F)O[C@H](/C=N\O)N1, C6H11FN2O2

Harmonic vibrations (cm^-1): 37, 109, 120, 151, 216, 238, 258, 321, 367, 377, 412, 427, 493, 548, 591, 649, 708, 759, 802, 836, 860, 889, 914, 933, 968, 983, 1005, 1074, 1122, 1156, 1165, 1190, 1220, 1245, 1323, 1327, 1344, 1369, 1375, 1384, 1402, 1415, 1418, 1438, 1475, 1492, 1506, 1518, 1711, 3032, 3040, 3059, 3103, 3111, 3113, 3134, 3140, 3208, 3516, 3849
Zero-point energy: 4.956 eV
Entropy at 298.15 K (vibrations below 60 cm^-1 counted as 60): 418.4 J/(mol K)
Rotational constants (GHz): 1.856, 0.806, 0.676

22
C[C@H]1C[C@H](F)O[C@H](/C=N\O)N1
H -1.3059 -0.5590 -2.8406
C -0.9683 0.1370 -0.8324
H -0.4755 -2.3053 1.5683
H 0.8129 -0.3065 -1.7177
O 0.9290 -1.0751 0.9116
F -0.9230 -0.4167 2.0467
H 0.2000 1.9547 1.0521
H -2.2991 -1.2964 0.1180
C -0.4123 -1.3200 1.1129
C 1.2328 0.1433 0.1961
H -1.3298 0.9420 -0.1895
H -2.7327 0.1319 -2.0685
H -0.9781 -2.0134 -0.8157
N 0.4739 0.3293 -1.0057
H -1.4378 1.1937 -2.6481
O 3.0994 0.9220 1.9263
N 1.9742 1.7580 1.9148
H 2.2810 0.0314 -0.0608
H 3.6691 1.3618 2.5603
C -1.6542 0.2364 -2.1784
C 1.0906 1.3446 1.0950
C -1.2463 -1.1937 -0.1446

C[S@](=O)C/C=N/O, C3H7NO2S

Harmonic vibrations (cm^-1): 57, 83, 155, 201, 266, 282, 340, 350, 416, 452, 590, 672, 704, 840, 946, 952, 980, 1005, 1088, 1121, 1189, 1255, 1285, 1337, 1430, 1451, 1459, 1472, 1693, 3048, 3066, 3132, 3154, 3155, 3164, 3843
Zero-point energy: 2.891 eV
Entropy at 298.15 K (vibrations below 60 cm^-1 counted as 60): 380.6 J/(mol K)
Rotational constants (GHz): 4.366, 1.175, 1.128

14
C[S@](=O)C/C=N/O
O -2.2983 0.5837 -0.7394
H -0.4860 0.6857 1.4065
H 0.5253 2.0545 0.8413
H 1.2313 0.6259 -1.2034
H 0.0496 -0.0864 -2.3304
C -0.4748 1.6246 0.8581
C 0.2613 0.1374 -1.2852
O 0.9452 -2.5188 1.0436
H 1.7523 -2.6171 1.5535
C 0.1993 -1.0888 -0.4514
S -1.0283 1.3422 -0.8246
H -1.1786 2.3275 1.2957
N 1.1827 -1.3476 0.3173
H -0.6810 -1.7228 -0.4814